Effects of one substituent, computed (isolated molecules, 298.15 K, from a machine-learned potential, ±0.6 kcal/mol)

Bond dissociation enthalpy

| substituent | molecule | product | bond dissociation enthalpy (kcal/mol) |
| --- | --- | --- | --- |
| isopropenyl | C=C(C)CC(=O)CC(O)c1ccc(C#N)cc1 | C=C(C)CC(=O)[CH]C(O)c1ccc(C#N)cc1 + [H] | 94.1 |
| fluoro | N#Cc1ccc(C(O)CC(=O)CF)cc1 | N#Cc1ccc(C(O)[CH]C(=O)CF)cc1 + [H] | 94.3 |
| difluoromethyl | N#Cc1ccc(C(O)CC(=O)CC(F)F)cc1 | N#Cc1ccc(C(O)[CH]C(=O)CC(F)F)cc1 + [H] | 94.4 |
| bromo | N#Cc1ccc(C(O)CC(=O)CBr)cc1 | N#Cc1ccc(C(O)[CH]C(=O)CBr)cc1 + [H] | 94.5 |
| mercapto | N#Cc1ccc(C(O)CC(=O)CS)cc1 | N#Cc1ccc(C(O)[CH]C(=O)CS)cc1 + [H] | 94.9 |
| aminomethyl | N#Cc1ccc(C(O)CC(=O)CCN)cc1 | N#Cc1ccc(C(O)[CH]C(=O)CCN)cc1 + [H] | 94.9 |
| H | CC(=O)CC(O)c1ccc(C#N)cc1 | CC(=O)[CH]C(O)c1ccc(C#N)cc1 + [H] | 95.1 |

| substituent | molecule | product | bond dissociation enthalpy (kcal/mol) |
| --- | --- | --- | --- |
| 2-hydroxyethyl | CC(C)(C)CC(Br)CCO | CC(C)(C)[CH]C(Br)CCO + [H] | 95.0 |
| isopropyl | CC(C)C(Br)CC(C)(C)C | CC(C)C(Br)[CH]C(C)(C)C + [H] | 95.1 |
| formyl | CC(C)(C)CC(Br)C=O | CC(C)(C)[CH]C(Br)C=O + [H] | 95.4 |
| H | CC(C)(C)CCBr | CC(C)(C)[CH]CBr + [H] | 95.6 |
| 4-cyanophenyl | CC(C)(C)CC(Br)c1ccc(C#N)cc1 | CC(C)(C)[CH]C(Br)c1ccc(C#N)cc1 + [H] | 96.0 |
| 4-chlorophenyl | CC(C)(C)CC(Br)c1ccc(Cl)cc1 | CC(C)(C)[CH]C(Br)c1ccc(Cl)cc1 + [H] | 96.1 |
| 2-thienyl | CC(C)(C)CC(Br)c1cccs1 | CC(C)(C)[CH]C(Br)c1cccs1 + [H] | 96.3 |
| hydroxy | CC(C)(C)CC(O)Br | CC(C)(C)[CH]C(O)Br + [H] | 97.1 |

Deprotonation enthalpy

| substituent | molecule | product | deprotonation enthalpy (kcal/mol) |
| --- | --- | --- | --- |
| nitro | O=[N+]([O-])C1CCN(c2ccccc2)CC1 | O=[N+]([O-])[C-]1CCN(c2ccccc2)CC1 | 352.4 |
| formyl | O=CC1CCN(c2ccccc2)CC1 | O=C[C-]1CCN(c2ccccc2)CC1 | 354.2 |
| acetyl | CC(=O)C1CCN(c2ccccc2)CC1 | CC(=O)[C-]1CCN(c2ccccc2)CC1 | 362.5 |
| carboxy | O=C(O)C1CCN(c2ccccc2)CC1 | O=C(O)[C-]1CCN(c2ccccc2)CC1 | 363.1 |
| methylsulfonyl | CS(=O)(=O)C1CCN(c2ccccc2)CC1 | CS(=O)(=O)[C-]1CCN(c2ccccc2)CC1 | 363.9 |
| methoxycarbonyl | COC(=O)C1CCN(c2ccccc2)CC1 | COC(=O)[C-]1CCN(c2ccccc2)CC1 | 366.1 |
| carbamoyl | NC(=O)C1CCN(c2ccccc2)CC1 | NC(=O)[C-]1CCN(c2ccccc2)CC1 | 368.6 |
| cyano | N#CC1CCN(c2ccccc2)CC1 | N#C[C-]1CCN(c2ccccc2)CC1 | 369.2 |